Bond dissociation enthalpy by substituent, calculated (gas phase, 298.15 K, from a machine-learned potential, ±0.5 kcal/mol)

substituent: molecule; product; bond dissociation enthalpy (kcal/mol)
hydroxymethyl: OCCCCO; OC[CH]CCO + [H]; 98.8
phenyl: OCCCc1ccccc1; OC[CH]Cc1ccccc1 + [H]; 99.5
4-(trifluoromethyl)phenyl: OCCCc1ccc(C(F)(F)F)cc1; OC[CH]Cc1ccc(C(F)(F)F)cc1 + [H]; 99.9
4-pyridyl: OCCCc1ccncc1; OC[CH]Cc1ccncc1 + [H]; 100.3
methoxy: COCCCO; COC[CH]CO + [H]; 101.1